# Reaction enthalpies from bond strengths, calculated (isolated molecules, 298.15 K, bond dissociation enthalpies in kJ/mol, machine-learned potential, ±1.9 kJ/mol)

C=CC(C)COC + C → COC + C=CC(C)C; broken O-C in C=CC(C)COC 361, C-H in C 438; formed O-C in COC 349, C-H in C=CC(C)C 426; ΔH 799 - 775 = 24 kJ/mol